A relaxed molecule: calculated positions (Å); atoms in the order of the SMILES, hydrogens last

**C=C[C@@H]1C=CCC[C@H]1c1ccc(N)cc1**

Bonds of each atom but hydrogen, with their lengths:
C1: C2 1.331, H16 1.080, H17 1.082
C2: C1 1.331, C3 1.501, H18 1.087
C3: C2 1.501, C4 1.508, C8 1.541, H19 1.095
C4: C3 1.508, C5 1.336, H20 1.084
C5: C4 1.336, C6 1.499, H21 1.083
C6: C5 1.499, C7 1.523, H22 1.095, H23 1.091
C7: C6 1.523, C8 1.530, H24 1.093, H25 1.090
C8: C3 1.541, C7 1.530, C9 1.506, H26 1.096
C9: C8 1.506, C10 1.396, C15 1.392
C10: C9 1.396, C11 1.387, H27 1.082
C11: C10 1.387, C12 1.396, H28 1.082
C12: C11 1.396, N13 1.400, C14 1.394
N13: C12 1.400, H29 1.006, H30 1.005
C14: C12 1.394, C15 1.391, H31 1.082
C15: C9 1.392, C14 1.391, H32 1.083

Double bonds: C1=C2, C4=C5
Aromatic bonds: C9:C10, C9:C15, C10:C11, C11:C12, C12:C14, C14:C15

{"atoms": ["C", "C", "C", "C", "C", "C", "C", "C", "C", "C", "C", "C", "N", "C", "C", "H", "H", "H", "H", "H", "H", "H", "H", "H", "H", "H", "H", "H", "H", "H", "H", "H"],
 "positions": [[0.609, -1.728, -2.525], [-0.067, -0.595, -2.347], [-1.106, -0.376, -1.286], [-2.425, -0.016, -1.923], [-3.215, 0.976, -1.504], [-2.906, 1.816, -0.301], [-1.836, 1.164, 0.564], [-0.651, 0.708, -0.289], [0.513, 0.247, 0.548], [0.392, -0.828, 1.431], [1.46, -1.252, 2.208], [2.697, -0.61, 2.124], [3.759, -0.995, 2.951], [2.83, 0.466, 1.248], [1.751, 0.88, 0.474], [1.346, -1.827, -3.308], [0.441, -2.585, -1.887], [0.124, 0.252, -3.001], [-1.226, -1.318, -0.74], [-2.718, -0.604, -2.785], [-4.131, 1.183, -2.044], [-2.575, 2.809, -0.622], [-3.817, 1.975, 0.278], [-2.262, 0.296, 1.074], [-1.49, 1.853, 1.335], [-0.318, 1.57, -0.879], [-0.554, -1.346, 1.522], [1.335, -2.081, 2.892], [3.718, -1.957, 3.243], [4.666, -0.772, 2.579], [3.779, 0.981, 1.173], [1.88, 1.714, -0.204]]}